Computed geometry and vibrations of C=C[C@](O)(F)[C@@H](C)c1c(C(=O)O)c(/C=N/O)cc2nn[nH]c12, C13H13FN4O4 (isolated molecules, Å, at the energy minimum)

Vibrational wavenumbers, cm⁻¹: 21, 25, 49, 67, 84, 96, 108, 119, 151, 153, 176, 201, 225, 232, 254, 273, 274, 286, 297, 305, 349, 358, 384, 396, 405, 410, 458, 490, 536, 549, 592, 595, 610, 621, 640, 662, 708, 720, 726, 733, 759, 786, 809, 814, 896, 908, 956, 962, 975, 986, 1004, 1011, 1015, 1032, 1051, 1068, 1091, 1117, 1141, 1178, 1184, 1212, 1236, 1263, 1292, 1316, 1320, 1327, 1331, 1358, 1379, 1395, 1408, 1416, 1423, 1445, 1458, 1486, 1505, 1509, 1519, 1632, 1661, 1689, 1696, 1807, 3056, 3107, 3124, 3138, 3144, 3163, 3180, 3203, 3260, 3630, 3758, 3803, 3839
Zero-point energy: 685.3 kJ/mol
Entropy at 298.15 K (vibrations below 60 cm^-1 counted as 60): 613.2 J/(mol K)
Rotational constants (GHz): 0.389, 0.242, 0.177

35
C=C[C@](O)(F)[C@@H](C)c1c(C(=O)O)c(/C=N/O)cc2nn[nH]c12 C13H13FN4O4
H 0.36 2.17 -2.88
C -0.47 0.79 -1.94
C -0.95 0.43 -0.57
N -1.07 -1.54 3.49
C -2.58 0.70 1.23
C -2.99 1.93 -0.81
C -0.67 -0.79 1.43
H 0.48 -3.16 0.20
H 1.69 -3.11 -1.09
H 3.61 2.29 0.73
F 3.37 -1.28 -0.48
H 1.78 0.87 1.50
O 0.10 2.00 -1.97
N -2.02 -0.71 3.24
C 1.04 -1.15 -0.44
H -3.62 2.96 -3.51
H -3.48 1.14 1.64
C -1.83 -0.22 1.97
C -2.14 1.02 -0.04
O -0.51 0.06 -2.89
H 1.25 -0.68 -1.40
N -0.25 -1.61 2.43
C 2.52 0.50 0.80
C 3.52 1.27 0.37
H 4.24 0.91 -0.34
O -3.79 2.98 -2.57
C -0.19 -0.49 0.15
H 0.61 -2.14 2.46
H -3.77 2.47 -0.28
O 2.36 -1.79 1.46
N -2.85 2.07 -2.07
H 3.13 -1.57 1.98
C 2.32 -0.92 0.36
C 0.79 -2.64 -0.71
H -0.01 -2.73 -1.44